Conformers (computed, isolated molecules, atoms numbered as in the SMILES, hydrogens last, ±0.004 eV)

**CN(C)[C@H]1CN[C@H]([Si](C)(C)C)[C@H]1NC(=O)c1ccccc1**

| conformer | shape | ΔE (eV) |
| --- | --- | --- |
| 1 | C1-N2-C4-C5 54°; N6-C7-Si8-C9 53°; C7-C12-N13-C14 -75°; C12-N13-C14-O15 6°; N13-C14-C16-C17 -21°; hydrogen bond N13-H···N2 2.16 Å | 0.000 |
| 2 | C1-N2-C4-C5 177°; N6-C7-Si8-C9 54°; C7-C12-N13-C14 -73°; C12-N13-C14-O15 5°; N13-C14-C16-C17 -18°; hydrogen bond N13-H···N2 2.16 Å | 0.000 |
| 3 | C1-N2-C4-C5 176°; N6-C7-Si8-C9 75°; C7-C12-N13-C14 -69°; C12-N13-C14-O15 4°; N13-C14-C16-C17 162°; hydrogen bond N13-H···N2 2.15 Å | 0.019 |
| 4 | C1-N2-C4-C5 -40°; N6-C7-Si8-C9 42°; C7-C12-N13-C14 -101°; C12-N13-C14-O15 8°; N13-C14-C16-C17 162°; hydrogen bond N13-H···N2 2.20 Å | 0.102 |
| 5 | C1-N2-C4-C5 -39°; N6-C7-Si8-C9 173°; C7-C12-N13-C14 -108°; C12-N13-C14-O15 9°; N13-C14-C16-C17 -20°; hydrogen bond N13-H···N2 2.21 Å | 0.158 |

**CN(C)[C@H]1CN[C@@H]([Si](C)(C)C)[C@H]1NC(=O)c1ccccc1**

| conformer | shape | ΔE (eV) |
| --- | --- | --- |
| 1 | C1-N2-C4-C5 -179°; N6-C7-Si8-C9 61°; C7-C12-N13-C14 -101°; C12-N13-C14-O15 7°; N13-C14-C16-C17 157° | 0.000 |
| 2 | C1-N2-C4-C5 173°; N6-C7-Si8-C9 176°; C7-C12-N13-C14 -101°; C12-N13-C14-O15 10°; N13-C14-C16-C17 -16° | 0.041 |
| 3 | C1-N2-C4-C5 86°; N6-C7-Si8-C9 -41°; C7-C12-N13-C14 -87°; C12-N13-C14-O15 10°; N13-C14-C16-C17 -14°; hydrogen bond N13-H···N2 2.02 Å | 0.117 |

**CN(C)[C@H]1CN[C@@H]([Si](C)(C)C)[C@@H]1NC(=O)c1ccccc1**

| conformer | shape | ΔE (eV) |
| --- | --- | --- |
| 1 | C1-N2-C4-C5 -170°; N6-C7-Si8-C9 64°; C7-C12-N13-C14 110°; C12-N13-C14-O15 1°; N13-C14-C16-C17 -26° | 0.000 |
| 2 | C1-N2-C4-C5 -171°; N6-C7-Si8-C9 58°; C7-C12-N13-C14 115°; C12-N13-C14-O15 2°; N13-C14-C16-C17 27° | 0.002 |
| 3 | C1-N2-C4-C5 176°; N6-C7-Si8-C9 67°; C7-C12-N13-C14 117°; C12-N13-C14-O15 1°; N13-C14-C16-C17 29° | 0.021 |
| 4 | C1-N2-C4-C5 176°; N6-C7-Si8-C9 171°; C7-C12-N13-C14 132°; C12-N13-C14-O15 4°; N13-C14-C16-C17 156° | 0.023 |
| 5 | C1-N2-C4-C5 63°; N6-C7-Si8-C9 -174°; C7-C12-N13-C14 106°; C12-N13-C14-O15 -8°; N13-C14-C16-C17 25° | 0.103 |

**COc1ccc(C/C=C\CC#N)cc1**

| conformer | shape | ΔE (eV) |
| --- | --- | --- |
| 1 | C1-O2-C3-C4 179°; C5-C6-C7-C8 114°; C6-C7-C8-C9 112°; C8-C9-C10-C11 -101° | 0.000 |
| 2 | C1-O2-C3-C4 -180°; C5-C6-C7-C8 61°; C6-C7-C8-C9 -112°; C8-C9-C10-C11 107° | 0.006 |
| 3 | C1-O2-C3-C4 0°; C5-C6-C7-C8 -123°; C6-C7-C8-C9 -114°; C8-C9-C10-C11 -120° | 0.021 |
| 4 | C1-O2-C3-C4 0°; C5-C6-C7-C8 -83°; C6-C7-C8-C9 119°; C8-C9-C10-C11 121° | 0.034 |

**CS(=O)(=O)/C=C/C=O**

| conformer | shape | ΔE (eV) |
| --- | --- | --- |
| 1 | C1-S2-C5-C6 -114°; C5-C6-C7-O8 -179° | 0.000 |
| 2 | C1-S2-C5-C6 179°; C5-C6-C7-O8 -179° | 0.137 |

14
CS(=O)(=O)/C=C/C=O conformer 1, 0.000 eV
C 1.3879 0.8751 -1.5542
S -0.3167 0.5252 -1.2657
O -1.0648 1.7219 -1.5039
O -0.6448 -0.6939 -1.9384
C -0.3703 0.2254 0.4702
C -0.6711 -0.9820 0.9487
C -0.7722 -1.1994 2.4067
O -1.0200 -2.2744 2.8978
H 1.4625 1.1211 -2.6113
H 1.9767 -0.0079 -1.3242
H 1.6857 1.7274 -0.9496
H -0.2033 1.0901 1.1012
H -0.8496 -1.8211 0.2890
H -0.6001 -0.3076 3.0337

14
CS(=O)(=O)/C=C/C=O conformer 2, 0.137 eV
C 0.6079 0.8730 2.1260
S 0.5523 -0.5461 1.0816
O 1.8946 -0.9337 0.7740
O -0.3550 -1.4939 1.6523
C -0.1831 0.0892 -0.3951
C -0.3754 -0.7027 -1.4506
C -0.9959 -0.1591 -2.6727
O -1.2095 -0.8205 -3.6601
H 1.0488 0.5293 3.0588
H 1.2373 1.6306 1.6678
H -0.4022 1.2340 2.2984
H -0.4669 1.1350 -0.3979
H -0.0934 -1.7478 -1.4509
H -1.2595 0.9126 -2.6317

**C1CC[C@H]2S[C@@H]2C1**

| conformer | shape | ΔE (eV) |
| --- | --- | --- |
| 1 | S5 on C4 equatorial; S5 on C6 equatorial | 0.000 |
| 2 | differs in other angles | 0.130 |

17
C1CC[C@H]2S[C@@H]2C1 conformer 1, 0.000 eV
C -0.6786 -1.0707 0.4688
C -1.0131 -0.3054 -0.8417
C -0.5087 1.1670 -0.9341
C 0.9172 0.9730 -0.5004
S 2.2047 1.7900 0.4854
C 0.9525 0.5473 0.9114
C 0.7835 -0.9436 0.9941
H -1.3365 -0.7028 1.2600
H -0.9314 -2.1217 0.3224
H -2.0938 -0.3372 -0.9863
H -0.5734 -0.8485 -1.6817
H -1.0488 1.8220 -0.2507
H -0.6333 1.5412 -1.9498
H 1.4180 0.2618 -1.1503
H 0.1939 1.0487 1.5051
H 1.4917 -1.4628 0.3487
H 0.8561 -1.3584 1.9991

17
C1CC[C@H]2S[C@@H]2C1 conformer 2, 0.130 eV
C -1.1082 0.0273 0.7474
C 0.3220 0.4099 1.2313
C 1.2993 0.9299 0.1152
C 0.6293 0.4691 -1.1514
S 1.0240 -0.5688 -2.5813
C 0.2255 -0.9435 -1.0005
C -1.1699 -1.0018 -0.4391
H -1.6233 0.9380 0.4399
H -1.6577 -0.3593 1.6058
H 0.7720 -0.4649 1.7020
H 0.2187 1.1595 2.0157
H 2.2827 0.4793 0.2424
H 1.4135 2.0124 0.1499
H -0.2090 1.1028 -1.4200
H 0.9297 -1.5037 -0.3950
H -1.9151 -0.6856 -1.1680
H -1.4335 -2.0007 -0.0945